Computed electron affinities of radicals (isolated molecules, 298.15 K, ±0.5 kcal/mol)

{"radical": "O=C1OC(O)C[C]1F", "anion": "O=C1OC(O)C[C-]1F", "electron_affinity_kcal_per_mol": 44.8}
{"radical": "O=C1OC(S)C[C]1Br", "anion": "O=C1OC(S)C[C-]1Br", "electron_affinity_kcal_per_mol": 54.0}
{"radical": "O=C1OC([S])CC1Br", "anion": "O=C1OC([S-])CC1Br", "electron_affinity_kcal_per_mol": 70.6}